# Tautomeric equilibria (calculated, gas phase, 298.15 K, machine-learned potential, ±0.7 kcal/mol)

tautomer A: tautomer B, ΔH (A to B) (kcal/mol), ΔG (A to B) (kcal/mol)
C=CC1CCC(NC(=C)O)CC1C1CC1: C=CC1CCC(NC(C)=O)CC1C1CC1, -27.2, -28.1
C=CC1CCC(N=C(C)O)CC1C1CC1: C=CC1CCC(NC(C)=O)CC1C1CC1, -14.1, -14.5
C=CC1CCC(OC(=C)O)C(C(=C)O)C1: C=CC1CCC(OC(C)=O)C(C(C)=O)C1, -39.4, -41.0
C=CC1CCC(OC(=C)O)C(C(C)=O)C1: C=CC1CCC(OC(C)=O)C(C(C)=O)C1, -25.6, -27.0
C=CC1CCC(OC(=C)O)C(=C(C)O)C1: C=CC1CCC(OC(C)=O)C(C(C)=O)C1, -38.7, -39.7
C=CC1CCC(OC(C)=O)C(=C(C)O)C1: C=CC1CCC(OC(C)=O)C(C(C)=O)C1, -7.7, -9.0
C=CC1CCC(S(C)(=O)=O)C(=C(N)O)C1: C=CC1CCC(S(C)(=O)=O)C(C(N)=O)C1, -21.3, -22.0
C=CC1CCC(S(C)(=O)=O)C(C(=N)O)C1: C=CC1CCC(S(C)(=O)=O)C(C(N)=O)C1, -15.7, -16.3
C=CC1CCC(=[N+]([O-])O)CC1c1ccccc1: C=CC1CCC([N+](=O)[O-])CC1c1ccccc1, -12.2, -12.1
C=C(O)C1CC(C(=O)O)CCC1S(C)(=O)=O: CC(=O)C1CC(C(=O)O)CCC1S(C)(=O)=O, -12.7, -14.0
C=C(O)C1CC(=C(O)O)CCC1S(C)(=O)=O: CC(=O)C1CC(C(=O)O)CCC1S(C)(=O)=O, -38.2, -38.4
CC(O)=C1CC(=C(O)O)CCC1S(C)(=O)=O: CC(=O)C1CC(C(=O)O)CCC1S(C)(=O)=O, -33.3, -33.3
CC(O)=C1CC(C(=O)O)CCC1S(C)(=O)=O: CC(=O)C1CC(C(=O)O)CCC1S(C)(=O)=O, -9.2, -9.7
C=C(O)C1CC(F)CCC1C(=N)O: CC(=O)C1CC(F)CCC1C(N)=O, -24.4, -25.0
C=C(O)C1CC(F)CCC1C(N)=O: CC(=O)C1CC(F)CCC1C(N)=O, -12.1, -12.9
CC(=O)C1CC(F)CCC1C(=N)O: CC(=O)C1CC(F)CCC1C(N)=O, -13.4, -13.9
CC(O)=C1CC(F)CCC1C(=N)O: CC(=O)C1CC(F)CCC1C(N)=O, -24.5, -24.7
CC(O)=C1CCC(C#N)C(C)C1: CC(=O)C1CCC(C#N)C(C)C1, -11.2, -11.4
C=C(O)C1CCC(C#N)C(C)C1: CC(=O)C1CCC(C#N)C(C)C1, -11.1, -11.9
CC(O)=C1CCC(C#N)CC1C(=N)O: CC(=O)C1CCC(C#N)CC1C(N)=O, -26.3, -26.7
C=C(O)C1CCC(C#N)CC1C(N)=O: CC(=O)C1CCC(C#N)CC1C(N)=O, -11.8, -12.4
CC(O)=C1CCC(C#N)CC1C(N)=O: CC(=O)C1CCC(C#N)CC1C(N)=O, -11.1, -11.2
C=C(O)C1CCC(C#N)CC1C(=N)O: CC(=O)C1CCC(C#N)CC1C(N)=O, -26.3, -27.9